**Tautomeric equilibria (calculated, gas phase, 298.15 K, ±0.5 kcal/mol)**

| tautomer A | tautomer B | ΔH (A to B) (kcal/mol) | ΔG (A to B) (kcal/mol) | B at equilibrium (%) |
| --- | --- | --- | --- | --- |
| CC(C)C1CC(C(C)(C)C)OC1=O | CC(C)C1=C(O)OC(C(C)(C)C)C1 | 24.4 | 23.7 | <1 |
| COCOC(=O)CCl | COCOC(O)=CCl | 21.2 | 21.3 | <1 |
| CCC1CC(F)CCC1=O | CCC1=C(O)CCC(F)C1 | 9.4 | 9.0 | <1 |
| CCC1CC(F)CCC1=O | CCC1CC(F)CC=C1O | 10.7 | 10.6 | <1 |